## Addition of bromine to the C=C bond with BrBr by substituent, computed (gas phase, 298.15 K, from a machine-learned potential, ±0.02 eV)

{"substituent": "2-oxopropyl", "molecule": "CC(=O)CC1C=CCC1", "product": "CC(=O)CC1CCC(Br)C1Br", "reaction_enthalpy_ev": -1.317}
{"substituent": "cyclobutyl", "molecule": "C1=CC(C2CCC2)CC1", "product": "BrC1CCC(C2CCC2)C1Br", "reaction_enthalpy_ev": -1.300}
{"substituent": "cyclopropyl", "molecule": "C1=CC(C2CC2)CC1", "product": "BrC1CCC(C2CC2)C1Br", "reaction_enthalpy_ev": -1.293}
{"substituent": "ethyl", "molecule": "CCC1C=CCC1", "product": "CCC1CCC(Br)C1Br", "reaction_enthalpy_ev": -1.280}
{"substituent": "dihydroxyboryl", "molecule": "OB(O)C1C=CCC1", "product": "OB(O)C1CCC(Br)C1Br", "reaction_enthalpy_ev": -1.271}
{"substituent": "chloromethyl", "molecule": "ClCC1C=CCC1", "product": "ClCC1CCC(Br)C1Br", "reaction_enthalpy_ev": -1.261}
{"substituent": "tert-butyl", "molecule": "CC(C)(C)C1C=CCC1", "product": "CC(C)(C)C1CCC(Br)C1Br", "reaction_enthalpy_ev": -1.260}
{"substituent": "methoxy", "molecule": "COC1C=CCC1", "product": "COC1CCC(Br)C1Br", "reaction_enthalpy_ev": -1.236}
{"substituent": "4-chlorophenyl", "molecule": "Clc1ccc(C2C=CCC2)cc1", "product": "Clc1ccc(C2CCC(Br)C2Br)cc1", "reaction_enthalpy_ev": -1.223}
{"substituent": "mercapto", "molecule": "SC1C=CCC1", "product": "SC1CCC(Br)C1Br", "reaction_enthalpy_ev": -1.214}
{"substituent": "methylthio", "molecule": "CSC1C=CCC1", "product": "CSC1CCC(Br)C1Br", "reaction_enthalpy_ev": -1.187}
{"substituent": "4-nitrophenyl", "molecule": "O=[N+]([O-])c1ccc(C2C=CCC2)cc1", "product": "O=[N+]([O-])c1ccc(C2CCC(Br)C2Br)cc1", "reaction_enthalpy_ev": -1.181}